**Bonds broken and formed, computed (isolated molecules, 298.15 K, bond dissociation enthalpies in kJ/mol, ±2 kJ/mol)**

CN=C(CBr)OC + hydrogen, [H][H] -> CN=C(O)CBr + methane, C
Broken: O-C in CN=C(CBr)OC 299.1, H-H in hydrogen, [H][H] 435.4
Formed: O-H in CN=C(O)CBr 393.3, C-H in methane, C 438.0
ΔH = 734.5 - 831.3 = -96.8 kJ/mol

CN=C(CC#N)Cc1cccs1 + chloromethane, CCl -> acetonitrile, CC#N + CN=C(CCl)Cc1cccs1
Broken: C-C in CN=C(CC#N)Cc1cccs1 461.6, C-Cl in chloromethane, CCl 349.7
Formed: C-C in acetonitrile, CC#N 511.7, C-Cl in CN=C(CCl)Cc1cccs1 307.7
ΔH = 811.3 - 819.4 = -8.1 kJ/mol

CN=C(CC(=O)OC)OC + hydrogen bromide, Br -> bromomethane, CBr + CN=C(CC(=O)O)OC
Broken: C-O in CN=C(CC(=O)OC)OC 368.3, Br-H in hydrogen bromide, Br 364.7
Formed: C-Br in bromomethane, CBr 293.5, O-H in CN=C(CC(=O)O)OC 459.3
ΔH = 733.0 - 752.8 = -19.8 kJ/mol

CN=C(CC1CC1)c1ccccc1 + methane, C -> CN=C(CC1CC1)c1cccc(C)c1 + hydrogen, [H][H]
Broken: C-H in CN=C(CC1CC1)c1ccccc1 470.9, C-H in methane, C 438.0
Formed: C-C in CN=C(CC1CC1)c1cccc(C)c1 431.7, H-H in hydrogen, [H][H] 435.4
ΔH = 908.9 - 867.1 = 41.8 kJ/mol